**Enthalpies of isomers, computed (isolated molecules, 298.15 K, ±1.4 kJ/mol)**

C6H15N5O2

isomer: ΔH relative to the lowest isomer listed (kJ/mol)
- N[C@@H](NC=O)[C@@H]1C[C@@](N)(O)NCN1: 6.5
- N[C@@H](NC=O)[C@H]1C[C@@](N)(O)NCN1: 0.5
- N[C@@H](NC=O)[C@@H]1C[C@](N)(O)NCN1: 0.4
- N[C@@H](NC=O)[C@H]1C[C@](N)(O)NCN1: 0.0

C7H14O3

- COO[C@@H]1CCC[C@H]1CO: 332.0
- COOCCCCC(C)=O: 327.6
- COOC(=O)CC(C)(C)C: 255.5
- COC/C=C/OCCCO: 208.5
- COC(=O)CC(C)(C)OC: 53.9
- COCC[C@@H](C)OC(C)=O: 44.4
- CC(=O)OCOCC(C)C: 33.6
- COC(=O)C(C)(C)CCO: 19.5
- CC(=O)OCCCCCO: 15.7
- COC(=O)CC(C)(C)CO: 9.5
- CC(C)OC(=O)CCCO: 0.8
- CCOC(=O)[C@@H](O)C(C)C: 0.0